# Conformers (calculated, gas phase, atoms numbered as in the SMILES, hydrogens last, ±0.1 kcal/mol)

## CN(C)[C@H]1CCC[C@H](CO)N1

conformer: shape, energy above the lowest (kcal/mol)
1: C1-N2-C4-C5 50°; C7-C8-C9-O10 -176°; C8-C9-O10-H28 32°; N2 on C4 equatorial; C9 on C8 axial; hydrogen bond O10-H···N11 2.12 Å, 0.00
2: C1-N2-C4-C5 -53°; C7-C8-C9-O10 180°; C8-C9-O10-H28 -66°; N2 on C4 equatorial; C9 on C8 axial, 1.81
3: C1-N2-C4-C5 52°; C7-C8-C9-O10 177°; C8-C9-O10-H28 39°; hydrogen bond O10-H···N11 2.28 Å, 2.55
4: C1-N2-C4-C5 -53°; C7-C8-C9-O10 62°; C8-C9-O10-H28 63°; N2 on C4 equatorial; C9 on C8 axial, 2.58
5: C1-N2-C4-C5 168°; C7-C8-C9-O10 61°; C8-C9-O10-H28 178°; N2 on C4 equatorial; C9 on C8 axial, 3.97

## Cc1nc(F)c(CC=O)nc1C

1: C4-C6-C7-C8 -73°; C6-C7-C8-O9 0°, 0.00
2: C4-C6-C7-C8 -77°; C6-C7-C8-O9 -137°, 0.80